## Proton affinities (computed, isolated molecules, 298.15 K, machine-learned potential, ±0.6 kcal/mol)

### OCCOCOCc1ccc(F)cc1

ion formed: atom | proton affinity (kcal/mol)
- OCCOC[OH+]Cc1ccc(F)cc1: O | 211.5
- OCC[OH+]COCc1ccc(F)cc1: O | 205.0

### OCOCOCc1ccc(Cl)cc1

- OCOC[OH+]Cc1ccc(Cl)cc1: O | 202.2
- OC[OH+]COCc1ccc(Cl)cc1: O | 197.3

### [SiH3]COCOCc1ccc(Cl)cc1

- [SiH3]C[OH+]COCc1ccc(Cl)cc1: O | 200.3
- [SiH3]COC[OH+]Cc1ccc(Cl)cc1: O | 196.9